# Calculated vibrations (gas phase, harmonic)

## CC(C)(C)[C@H]1CCC[C@@H](/C=C/c2nnon2)C1, C13H21N3O

Frequencies (harmonic, cm-1): 18, 28, 41, 62, 104, 118, 140, 185, 218, 237, 246, 267, 273, 297, 304, 326, 345, 370, 391, 421, 449, 461, 483, 486, 540, 573, 654, 691, 749, 768, 774, 817, 850, 866, 887, 912, 941, 944, 948, 950, 954, 959, 996, 1005, 1037, 1042, 1047, 1068, 1069, 1100, 1117, 1134, 1144, 1156, 1196, 1239, 1244, 1268, 1283, 1293, 1303, 1317, 1326, 1334, 1343, 1346, 1363, 1381, 1385, 1394, 1401, 1404, 1405, 1431, 1480, 1485, 1488, 1490, 1492, 1495, 1498, 1507, 1514, 1518, 1528, 1567, 1716, 2972, 3007, 3014, 3020, 3022, 3025, 3027, 3028, 3035, 3074, 3078, 3089, 3093, 3095, 3100, 3104, 3114, 3117, 3119, 3146, 3190
Zero-point energy: 867 kJ/mol
Entropy at 298.15 K (vibrations below 60 cm^-1 counted as 60): 547.2 J/(mol K)
Rotational constants (GHz): 1.033, 0.171, 0.159

## N#Cc1ccc([C@@H]2CC[C@H](C3CC3)CC2)cc1, C16H19N

Frequencies (harmonic, cm-1): 28, 38, 57, 71, 117, 149, 169, 175, 213, 261, 283, 302, 335, 370, 408, 418, 467, 489, 505, 506, 551, 569, 620, 656, 741, 746, 771, 796, 815, 831, 837, 849, 854, 870, 908, 921, 943, 967, 973, 976, 990, 1023, 1040, 1044, 1051, 1068, 1074, 1094, 1105, 1126, 1139, 1177, 1180, 1199, 1203, 1210, 1222, 1227, 1234, 1269, 1290, 1309, 1321, 1329, 1331, 1350, 1361, 1369, 1379, 1391, 1401, 1444, 1447, 1474, 1484, 1492, 1494, 1504, 1518, 1547, 1610, 1659, 2280, 3008, 3009, 3019, 3028, 3031, 3034, 3071, 3072, 3078, 3081, 3138, 3143, 3160, 3180, 3183, 3207, 3208, 3224, 3238
Zero-point energy: 820 kJ/mol
Entropy at 298.15 K (vibrations below 60 cm^-1 counted as 60): 514.9 J/(mol K)
Rotational constants (GHz): 1.379, 0.188, 0.179

## COC(=O)[C@H]1CCC[C@H]1S, C7H12O2S

Frequencies (harmonic, cm-1): 32, 44, 119, 156, 186, 209, 231, 281, 302, 316, 372, 399, 489, 609, 693, 760, 777, 846, 877, 896, 925, 950, 967, 983, 1032, 1040, 1082, 1123, 1176, 1184, 1205, 1212, 1240, 1245, 1294, 1299, 1309, 1344, 1349, 1354, 1411, 1480, 1490, 1494, 1496, 1506, 1513, 1777, 2697, 3045, 3050, 3060, 3068, 3071, 3106, 3113, 3120, 3129, 3151, 3184
Zero-point energy: 484 kJ/mol
Entropy at 298.15 K (vibrations below 60 cm^-1 counted as 60): 426.7 J/(mol K)
Rotational constants (GHz): 1.578, 0.941, 0.690